**Computed geometry (isolated molecules, Å, at the energy minimum)**

CC(=O)Nc1scc2c1[C@H](P(C)C)[C@@H](OC(F)(F)F)O2, C11H13F3NO3PS

33
C11H13F3NO3PS
C -4.8420 -1.1103 0.6898
C -3.5868 -1.8660 0.3445
O -3.5692 -3.0576 0.1051
N -2.4381 -1.1216 0.3473
C -1.1797 -1.6267 0.0359
S -0.9047 -3.2413 -0.5349
C 0.7939 -2.9527 -0.7433
C 1.0790 -1.6817 -0.3748
C -0.0132 -0.9234 0.0844
C 0.4626 0.4555 0.4082
P -0.3391 1.6975 -0.7151
C 0.6335 3.2036 -0.3257
C 0.3947 1.2154 -2.3236
C 1.9910 0.2570 0.2871
O 2.4975 0.1782 1.6230
C 3.7902 0.5168 1.7803
F 4.6162 -0.2057 1.0295
F 4.1067 0.3453 3.0492
F 4.0084 1.8023 1.4640
O 2.2421 -0.9513 -0.3964
H -4.7713 -0.0506 0.4526
H -5.0326 -1.2169 1.7569
H -5.6714 -1.5551 0.1492
H -2.5024 -0.1207 0.4388
H 1.4434 -3.7334 -1.0964
H 0.2390 0.7604 1.4319
H 0.4549 3.4957 0.7086
H 1.7056 3.0744 -0.4779
H 0.2902 4.0155 -0.9659
H 0.0585 1.9185 -3.0845
H 0.0386 0.2227 -2.5974
H 1.4853 1.2090 -2.3098
H 2.5194 1.0472 -0.2407

Rotational constants (GHz): 0.458, 0.170, 0.148

CC(=O)Nc1sccc1COc1cc[nH]c1, C11H12N2O2S

28
C11H12N2O2S
C -2.1150 -2.9889 -0.0457
C -2.2330 -1.6297 -0.6833
O -3.2998 -1.1138 -0.9639
N -1.0446 -0.9967 -0.9043
C -0.9228 0.3115 -1.3615
S -2.2801 1.3124 -1.7218
C -1.2448 2.6215 -2.1232
C 0.0729 2.3037 -1.9784
C 0.2716 0.9651 -1.5399
C 1.6253 0.3525 -1.3263
O 1.6698 -0.5966 -0.2638
C 1.5285 -0.0767 0.9925
C 1.6778 -0.8732 2.1560
C 1.4595 -0.0423 3.2280
N 1.1909 1.2059 2.7514
C 1.2216 1.2087 1.3754
H -2.1297 -2.8708 1.0373
H -2.9708 -3.5874 -0.3398
H -1.1931 -3.4951 -0.3249
H -0.1849 -1.4181 -0.5853
H -1.6694 3.5552 -2.4508
H 0.8830 2.9896 -2.1807
H 2.3600 1.1406 -1.1385
H 1.9445 -0.2106 -2.2028
H 1.9333 -1.9172 2.1888
H 1.4840 -0.2434 4.2833
H 0.9716 2.0033 3.3153
H 0.9938 2.0905 0.8067

Rotational constants (GHz): 0.633, 0.396, 0.302